Computed bond strengths (gas phase, 298.15 K, machine-learned potential, ±2 kJ/mol)

C#Cc1cc(Br)cc(C(C)C)c1

bond  radicals formed                                   bond dissociation enthalpy (kJ/mol)
C-C   [C]#C + CC(C)c1c[c]cc(Br)c1                       583
C-Br  C#Cc1c[c]cc(C(C)C)c1 + [Br] (bromine atom)        343
C-C   C#Cc1c[c]cc(Br)c1 + C[CH]C (isopropyl radical)    425
C-C   C#Cc1cc(Br)cc([CH]C)c1 + [CH3] (methyl radical)   321
C-H   [C]#Cc1cc(Br)cc(C(C)C)c1 + [H] (hydrogen atom)    549
C-H   C#Cc1[c]c(Br)cc(C(C)C)c1 + [H] (hydrogen atom)    483
C-H   C#Cc1cc(Br)[c]c(C(C)C)c1 + [H] (hydrogen atom)    475
C-H   C#Cc1cc(Br)cc([C](C)C)c1 + [H] (hydrogen atom)    363
C-H   C#Cc1cc(Br)cc(C([CH2])C)c1 + [H] (hydrogen atom)  425
C-H   C#Cc1[c]c(C(C)C)cc(Br)c1 + [H] (hydrogen atom)    477

C#Cc1cc(Br)cc(C(N)=O)c1

bond  radicals formed                                   bond dissociation enthalpy (kJ/mol)
C-C   [C]#C + NC(=O)c1c[c]cc(Br)c1                      583
C-Br  C#Cc1c[c]cc(C(N)=O)c1 + [Br] (bromine atom)       341
C-C   C#Cc1c[c]cc(Br)c1 + N[C]=O                        419
C-N   C#Cc1cc(Br)cc([C]=O)c1 + [NH2] (amino radical)    413
C-H   [C]#Cc1cc(Br)cc(C(N)=O)c1 + [H] (hydrogen atom)   552
C-H   C#Cc1[c]c(Br)cc(C(N)=O)c1 + [H] (hydrogen atom)   483
C-H   C#Cc1cc(Br)[c]c(C(N)=O)c1 + [H] (hydrogen atom)   471
N-H   C#Cc1cc(Br)cc(C([NH])=O)c1 + [H] (hydrogen atom)  464
C-H   C#Cc1[c]c(C(N)=O)cc(Br)c1 + [H] (hydrogen atom)   472

C#Cc1cc(Br)cc(C=C)c1

bond  radicals formed                                bond dissociation enthalpy (kJ/mol)
C-C   [C]#C + C=Cc1c[c]cc(Br)c1                      583
C-Br  C#Cc1c[c]cc(C=C)c1 + [Br] (bromine atom)       342
C-C   C#Cc1c[c]cc(Br)c1 + [CH]=C (vinyl radical)     486
C-H   [C]#Cc1cc(Br)cc(C=C)c1 + [H] (hydrogen atom)   550
C-H   C#Cc1[c]c(Br)cc(C=C)c1 + [H] (hydrogen atom)   484
C-H   C#Cc1cc(Br)[c]c(C=C)c1 + [H] (hydrogen atom)   476
C-H   C#Cc1cc(Br)cc([C]=C)c1 + [H] (hydrogen atom)   433
C-H   [CH]=Cc1cc(Br)cc(C#C)c1 + [H] (hydrogen atom)  469
C-H   C#Cc1[c]c(C=C)cc(Br)c1 + [H] (hydrogen atom)   477

C#Cc1cc(C#C)cc(C=O)c1

bond  radicals formed                                bond dissociation enthalpy (kJ/mol)
C-C   [C]#C + C#Cc1c[c]cc(C=O)c1                     582
C-C   C#Cc1c[c]cc(C#C)c1 + [CH]=O (formyl radical)   412
C-H   [C]#Cc1cc(C#C)cc(C=O)c1 + [H] (hydrogen atom)  552
C-H   C#Cc1[c]c(C#C)cc(C=O)c1 + [H] (hydrogen atom)  483
C-H   C#Cc1[c]c(C=O)cc(C#C)c1 + [H] (hydrogen atom)  481
C-H   C#Cc1cc([C]=O)cc(C#C)c1 + [H] (hydrogen atom)  382

C#Cc1cc(C(C)=O)cc(S(C)(=O)=O)c1

bond  radicals formed                                            bond dissociation enthalpy (kJ/mol)
C-C   [C]#C + CC(=O)c1c[c]cc(S(C)(=O)=O)c1                       582
C-C   C#Cc1c[c]cc(S(C)(=O)=O)c1 + C[C]=O (acetyl radical)        409
C-C   C#Cc1cc([C]=O)cc(S(C)(=O)=O)c1 + [CH3] (methyl radical)    361
C-S   C#Cc1c[c]cc(C(C)=O)c1 + C[S](=O)=O                         343
C-S   C#Cc1cc(C(C)=O)cc([S](=O)=O)c1 + [CH3] (methyl radical)    302
C-H   [C]#Cc1cc(C(C)=O)cc(S(C)(=O)=O)c1 + [H] (hydrogen atom)    555
C-H   C#Cc1[c]c(C(C)=O)cc(S(C)(=O)=O)c1 + [H] (hydrogen atom)    476
C-H   C#Cc1cc(C([CH2])=O)cc(S(C)(=O)=O)c1 + [H] (hydrogen atom)  403
C-H   C#Cc1cc(C(C)=O)[c]c(S(C)(=O)=O)c1 + [H] (hydrogen atom)    477
C-H   C#Cc1cc(C(C)=O)cc(S([CH2])(=O)=O)c1 + [H] (hydrogen atom)  437
C-H   C#Cc1[c]c(S(C)(=O)=O)cc(C(C)=O)c1 + [H] (hydrogen atom)    484

C#Cc1cc(C)cc(C(C)=O)c1

bond  radicals formed                                   bond dissociation enthalpy (kJ/mol)
C-C   [C]#C + CC(=O)c1c[c]cc(C)c1                       584
C-C   C#Cc1c[c]cc(C(C)=O)c1 + [CH3] (methyl radical)    434
C-C   C#Cc1c[c]cc(C)c1 + C[C]=O (acetyl radical)        409
C-C   C#Cc1cc(C)cc([C]=O)c1 + [CH3] (methyl radical)    357
C-H   [C]#Cc1cc(C)cc(C(C)=O)c1 + [H] (hydrogen atom)    548
C-H   C#Cc1[c]c(C)cc(C(C)=O)c1 + [H] (hydrogen atom)    477
C-H   C#Cc1cc([CH2])cc(C(C)=O)c1 + [H] (hydrogen atom)  378
C-H   C#Cc1cc(C)[c]c(C(C)=O)c1 + [H] (hydrogen atom)    470
C-H   C#Cc1cc(C)cc(C([CH2])=O)c1 + [H] (hydrogen atom)  404
C-H   C#Cc1[c]c(C(C)=O)cc(C)c1 + [H] (hydrogen atom)    474

C#Cc1cc(C)cc(C(C)C)c1

bond  radicals formed                                  bond dissociation enthalpy (kJ/mol)
C-C   [C]#C + Cc1c[c]cc(C(C)C)c1                       584
C-C   C#Cc1c[c]cc(C(C)C)c1 + [CH3] (methyl radical)    432
C-C   C#Cc1c[c]cc(C)c1 + C[CH]C (isopropyl radical)    422
C-C   C#Cc1cc(C)cc([CH]C)c1 + [CH3] (methyl radical)   320
C-H   [C]#Cc1cc(C)cc(C(C)C)c1 + [H] (hydrogen atom)    544
C-H   C#Cc1[c]c(C)cc(C(C)C)c1 + [H] (hydrogen atom)    477
C-H   C#Cc1cc([CH2])cc(C(C)C)c1 + [H] (hydrogen atom)  375
C-H   C#Cc1cc(C)[c]c(C(C)C)c1 + [H] (hydrogen atom)    469
C-H   C#Cc1cc(C)cc([C](C)C)c1 + [H] (hydrogen atom)    364
C-H   C#Cc1cc(C)cc(C([CH2])C)c1 + [H] (hydrogen atom)  425
C-H   C#Cc1[c]c(C(C)C)cc(C)c1 + [H] (hydrogen atom)    475

C#Cc1cc(C)cc(CC)c1

bond  radicals formed                                 bond dissociation enthalpy (kJ/mol)
C-C   [C]#C + CCc1c[c]cc(C)c1                         584
C-C   C#Cc1c[c]cc(CC)c1 + [CH3] (methyl radical)      432
C-C   C#Cc1c[c]cc(C)c1 + [CH2]C (ethyl radical)       428
C-C   C#Cc1cc([CH2])cc(C)c1 + [CH3] (methyl radical)  325
C-H   [C]#Cc1cc(C)cc(CC)c1 + [H] (hydrogen atom)      544
C-H   C#Cc1[c]c(C)cc(CC)c1 + [H] (hydrogen atom)      477
C-H   C#Cc1cc([CH2])cc(CC)c1 + [H] (hydrogen atom)    375
C-H   C#Cc1cc(C)[c]c(CC)c1 + [H] (hydrogen atom)      471
C-H   C#Cc1cc(C)cc([CH]C)c1 + [H] (hydrogen atom)     366
C-H   C#Cc1cc(C)cc(C[CH2])c1 + [H] (hydrogen atom)    426
C-H   C#Cc1[c]c(CC)cc(C)c1 + [H] (hydrogen atom)      477